Electron affinities of radicals (computed, isolated molecules, 298.15 K, ±2 kJ/mol)

radical	anion	electron affinity (kJ/mol)
C=C[C](C#N)OC(C)=N	C=C[C-](C#N)OC(C)=N	187